# Conformers (calculated, gas phase, atoms numbered as in the SMILES, hydrogens last, machine-learned potential, ±0.004 eV)

## CP(C)/C(=N\CCc1ccccc1)c1nnn[nH]1

| conformer | shape | energy above the lowest (eV) |
| --- | --- | --- |
| 1 | C1-P2-C4-N5 127°; C4-N5-C6-C7 -110°; N5-C6-C7-C8 66°; C6-C7-C8-C9 -100°; P2-C4-C14-N15 -1° | 0.000 |
| 2 | C1-P2-C4-N5 130°; C4-N5-C6-C7 90°; N5-C6-C7-C8 179°; C6-C7-C8-C9 -93°; P2-C4-C14-N15 0° | 0.108 |
| 3 | C1-P2-C4-N5 130°; C4-N5-C6-C7 -118°; N5-C6-C7-C8 -58°; C6-C7-C8-C9 -79°; P2-C4-C14-N15 -6° | 0.121 |
| 4 | C1-P2-C4-N5 136°; C4-N5-C6-C7 -174°; N5-C6-C7-C8 -179°; C6-C7-C8-C9 -88°; P2-C4-C14-N15 -5° | 0.171 |
| 5 | C1-P2-C4-N5 126°; C4-N5-C6-C7 -92°; N5-C6-C7-C8 -178°; C6-C7-C8-C9 -165°; P2-C4-C14-N15 -1° | 0.187 |

## c1csc([C@H]2CC[C@@H](C3CC3)C2)c1

| conformer | shape | energy above the lowest (eV) |
| --- | --- | --- |
| 1 | S3-C4-C5-C6 -55°; C7-C8-C9-C10 -158° | 0.000 |
| 2 | S3-C4-C5-C6 -56°; C7-C8-C9-C10 -158° | 0.000 |
| 3 | S3-C4-C5-C6 -61°; C7-C8-C9-C10 -156° | 0.011 |
| 4 | S3-C4-C5-C6 -64°; C7-C8-C9-C10 76° | 0.028 |
| 5 | S3-C4-C5-C6 125°; C7-C8-C9-C10 -85° | 0.032 |